Effects of one substituent (computed, isolated molecules, 298.15 K, from a machine-learned potential, ±0.02 eV):

**Bond dissociation enthalpy**

| substituent | molecule | product | bond dissociation enthalpy (eV) |
| --- | --- | --- | --- |
| carboxy | O=C(O)c1cc(Cl)[nH]n1 | O=C(O)c1[c]c(Cl)[nH]n1 + [H] | 5.369 |
| phenoxy | Clc1cc(Oc2ccccc2)n[nH]1 | Clc1[c]c(Oc2ccccc2)n[nH]1 + [H] | 5.303 |
| 4-aminophenyl | Nc1ccc(-c2cc(Cl)[nH]n2)cc1 | Nc1ccc(-c2[c]c(Cl)[nH]n2)cc1 + [H] | 5.247 |
| H | Clc1ccn[nH]1 | Clc1[c]cn[nH]1 + [H] | 5.277 |
| propynyl | CC#Cc1cc(Cl)[nH]n1 | CC#Cc1[c]c(Cl)[nH]n1 + [H] | 5.303 |

| substituent | molecule | product | bond dissociation enthalpy (eV) |
| --- | --- | --- | --- |
| methoxycarbonyl | COC(=O)c1ccccc1Cl | COC(=O)c1[c]cccc1Cl + [H] | 4.919 |
| dimethylamino | CN(C)c1ccccc1Cl | CN(C)c1[c]cccc1Cl + [H] | 4.857 |
| cyano | N#Cc1ccccc1Cl | N#Cc1[c]cccc1Cl + [H] | 4.971 |
| formyl | O=Cc1ccccc1Cl | O=Cc1[c]cccc1Cl + [H] | 4.988 |
| carbamoyl | NC(=O)c1ccccc1Cl | NC(=O)c1[c]cccc1Cl + [H] | 4.945 |

**Hydration of the carbonyl group with O**

| substituent | molecule | product | reaction enthalpy (eV) |
| --- | --- | --- | --- |
| cyanomethyl | Cc1ccc(CC(=O)CC#N)cc1 | Cc1ccc(CC(O)(O)CC#N)cc1 | -0.350 |
| methyl | CC(=O)Cc1ccc(C)cc1 | Cc1ccc(CC(C)(O)O)cc1 | -0.300 |
| 4-fluorophenyl | Cc1ccc(CC(=O)c2ccc(F)cc2)cc1 | Cc1ccc(CC(O)(O)c2ccc(F)cc2)cc1 | -0.207 |
| cyclobutyl | Cc1ccc(CC(=O)C2CCC2)cc1 | Cc1ccc(CC(O)(O)C2CCC2)cc1 | -0.290 |
| H | Cc1ccc(CC=O)cc1 | Cc1ccc(CC(O)O)cc1 | -0.372 |